**Tautomers (calculated, isolated molecules, 298.15 K, from a machine-learned potential, ±0.7 kcal/mol)**

tautomer A: tautomer B | ΔH (A to B) (kcal/mol) | ΔG (A to B) (kcal/mol) | B at equilibrium (%)
NCCC#CCC(=O)O: NCCC#CC=C(O)O | 14.9 | 15.1 | <1
C=CNc1ncc2c[nH]c(B(O)O)c2n1: C=CNc1ncc2cnc(B(O)O)c-2[nH]1 | 15.7 | 15.1 | <1
C=CNc1ncc2c[nH]c(B(O)O)c2n1: CC=Nc1nc2c(B(O)O)ncc-2c[nH]1 | 17.1 | 16.5 | <1
C=CNc1ncc2c[nH]c(B(O)O)c2n1: C=CNc1nc2c(B(O)O)ncc-2c[nH]1 | 23.5 | 23.6 | <1
C=CNc1ncc2c[nH]c(B(O)O)c2n1: C=CN=c1[nH]cc2cnc(B(O)O)c-2[nH]1 | 23.0 | 22.3 | <1
CC(=O)NCC=Cc1cccc(N(C)C)c1: CC(O)=NCC=Cc1cccc(N(C)C)c1 | 13.5 | 12.7 | <1
CC(=O)NCC=Cc1cccc(N(C)C)c1: C=C(O)NCC=Cc1cccc(N(C)C)c1 | 25.7 | 24.7 | <1
O=C(O)CC1C=CCC1: OC(O)=CC1C=CCC1 | 24.9 | 25.1 | <1
CCC1(COc2cn[nH]n2)CCCC2(C)CNCC21: CCC1(COc2c[nH]nn2)CCCC2(C)CNCC21 | 7.2 | 7.2 | <1
CCC1(COc2cn[nH]n2)CCCC2(C)CNCC21: CCC1(COc2cnn[nH]2)CCCC2(C)CNCC21 | 5.9 | 5.9 | <1
O=NC(CCF)c1ccccc1: ON=C(CCF)c1ccccc1 | -18.2 | -17.4 | >99